Bonds broken and formed, calculated (gas phase, 298.15 K, bond dissociation enthalpies in kcal/mol, ±0.6 kcal/mol)

O=CN1CCC(C(F)(F)F)CC1=O + N -> NC(=O)N1CCC(C(F)(F)F)CC1=O + [H][H]; broken C-H in O=CN1CCC(C(F)(F)F)CC1=O 97.4, N-H in N 107.2; formed C-N in NC(=O)N1CCC(C(F)(F)F)CC1=O 103.9, H-H in [H][H] 104.1; ΔH 204.6 - 208.0 = -3.4 kcal/mol

O=CN1CCC(S)CC1=O + O -> O=C1CC(S)CCN1O + C=O; broken N-C in O=CN1CCC(S)CC1=O 99.4, O-H in O 118.6; formed N-O in O=C1CC(S)CCN1O 71.9, C-H in C=O 88.1; ΔH 218.0 - 160.0 = 58.0 kcal/mol